**Reaction thermochemistry, calculated (gas phase, 298.15 K, machine-learned potential, ±0.03 eV)**

{"reaction": "C#CCC(=O)C=CO + BrBr (bromine) → C#CCC(=O)C(Br)C(O)Br", "type": "addition of bromine to the C=C bond", "heat_of_reaction_ev": -0.667, "gibbs_energy_of_reaction_ev": -0.182, "log10_k": 3.1}
{"reaction": "C#CCC(=O)C=CO + Br (hydrogen bromide) → C#CCC(=O)C(Br)CO", "type": "addition of hydrogen bromide to the C=C bond", "heat_of_reaction_ev": -0.081, "gibbs_energy_of_reaction_ev": 0.368, "log10_k": -6.2}
{"reaction": "C#CCC(O)=CC(=O)CC(=O)OC + O (water) → C#CCC(O)(O)CC(=O)CC(=O)OC", "type": "addition of water to the C=C bond", "heat_of_reaction_ev": -0.282, "gibbs_energy_of_reaction_ev": 0.212, "log10_k": -3.6}
{"reaction": "C#CCC(O)=CC(=O)CC(=O)OC + NO (hydroxylamine) → C#CCC(O)=CC(CC(=O)OC)=NO + O (water)", "type": "oxime formation", "heat_of_reaction_ev": -0.328, "gibbs_energy_of_reaction_ev": -0.257, "log10_k": 4.3}
{"reaction": "C#CCC(O)=CC(=O)CC1CC1 + [H][H] (hydrogen) → C#CCC(O)=CC(O)CC1CC1", "type": "hydrogenation of the C=O bond", "heat_of_reaction_ev": -0.183, "gibbs_energy_of_reaction_ev": 0.193, "log10_k": -3.3}
{"reaction": "C#CCC(O)=CC(=O)CC1CC1 + ClCl (chlorine) → C#CCC(O)=CC(=O)CC1(Cl)CC1 + Cl (hydrogen chloride)", "type": "chlorination of a saturated carbon", "heat_of_reaction_ev": -1.272, "gibbs_energy_of_reaction_ev": -1.225, "log10_k": 20.7}
{"reaction": "C#CCC(O)=CC(=O)CS(C)=O + Br (hydrogen bromide) → C#CCC(O)(Br)CC(=O)CS(C)=O", "type": "addition of hydrogen bromide to the C=C bond", "heat_of_reaction_ev": -0.326, "gibbs_energy_of_reaction_ev": 0.186, "log10_k": -3.1}
{"reaction": "C#CCC(O)=CC(=O)CS(C)=O + Br (hydrogen bromide) → C#CCC(O)C(Br)C(=O)CS(C)=O", "type": "addition of hydrogen bromide to the C=C bond", "heat_of_reaction_ev": 0.045, "gibbs_energy_of_reaction_ev": 0.542, "log10_k": -9.2}
{"reaction": "C#CCC(O)=CC(=O)Cc1ccccc1 + Br (hydrogen bromide) → C#CCC(O)C(Br)C(=O)Cc1ccccc1", "type": "addition of hydrogen bromide to the C=C bond", "heat_of_reaction_ev": 0.011, "gibbs_energy_of_reaction_ev": 0.482, "log10_k": -8.1}
{"reaction": "C#CCC(O)=CC(=O)Cc1ccccc1 + BrBr (bromine) → C#CCC(O)(Br)C(Br)C(=O)Cc1ccccc1", "type": "addition of bromine to the C=C bond", "heat_of_reaction_ev": -0.719, "gibbs_energy_of_reaction_ev": -0.192, "log10_k": 3.3}
{"reaction": "C#CCC(O)=CC(C)=O + Cl (hydrogen chloride) → C#CCC(O)C(Cl)C(C)=O", "type": "addition of hydrogen chloride to the C=C bond", "heat_of_reaction_ev": 0.132, "gibbs_energy_of_reaction_ev": 0.590, "log10_k": -10.0}
{"reaction": "C#CCC(O)=CC(C)=O + Cl (hydrogen chloride) → C#CCC(O)(Cl)CC(C)=O", "type": "addition of hydrogen chloride to the C=C bond", "heat_of_reaction_ev": -0.217, "gibbs_energy_of_reaction_ev": 0.269, "log10_k": -4.5}
{"reaction": "C#CCCC(=O)C=CO + O (water) → C#CCCC(=O)C(O)CO", "type": "addition of water to the C=C bond", "heat_of_reaction_ev": 0.123, "gibbs_energy_of_reaction_ev": 0.584, "log10_k": -9.9}
{"reaction": "C#CCCC(=O)C=CO + [H][H] (hydrogen) → C=CCCC(=O)C=CO", "type": "hydrogenation of the C#C bond to C=C", "heat_of_reaction_ev": -1.731, "gibbs_energy_of_reaction_ev": -1.333, "log10_k": 22.5}
{"reaction": "C=C(C)C(O)=CC(=O)CC(=O)O + C (methane) → C=C(C)C (isobutene) + O=C(O)CC(=O)C=CO", "type": "exchange of groups with methane", "heat_of_reaction_ev": 0.434, "gibbs_energy_of_reaction_ev": 0.350, "log10_k": -5.9}
{"reaction": "C=C(C)C(O)=CC(=O)CC(=O)O + CO (methanol) → C=C(C)C(O)=CC(O)(CC(=O)O)OC", "type": "addition of methanol to the carbonyl group", "heat_of_reaction_ev": -0.164, "gibbs_energy_of_reaction_ev": 0.408, "log10_k": -6.9}
{"reaction": "C=C(C)C(O)=CC(=O)CNC(C)=O + O (water) → C=C(C)C(O)=CC(=O)CN + CC(=O)O (acetic acid)", "type": "hydrolysis of the C(=O)-N bond", "heat_of_reaction_ev": 0.276, "gibbs_energy_of_reaction_ev": 0.200, "log10_k": -3.4}
{"reaction": "C=C(C)C(O)=CC(=O)CNC(C)=O + C (methane) → C=CC(O)=CC(=O)CNC(C)=O + CC (ethane)", "type": "exchange of groups with methane", "heat_of_reaction_ev": 0.233, "gibbs_energy_of_reaction_ev": 0.189, "log10_k": -3.2}
{"reaction": "C=C(C)C(O)=CC(=O)C[N+](=O)[O-] + CO (methanol) → C=C(C)C(O)=CC(O)(C[N+](=O)[O-])OC", "type": "addition of methanol to the carbonyl group", "heat_of_reaction_ev": -0.187, "gibbs_energy_of_reaction_ev": 0.389, "log10_k": -6.6}
{"reaction": "C=C(C)C(O)=CC(=O)C[N+](=O)[O-] + [H][H] (hydrogen) → CC(C)C(O)=CC(=O)C[N+](=O)[O-]", "type": "hydrogenation of the C=C bond", "heat_of_reaction_ev": -1.183, "gibbs_energy_of_reaction_ev": -0.816, "log10_k": 13.8}
{"reaction": "C=C(C)C(O)=CC(C)=O + C#N (hydrogen cyanide) → C=C(C)C(O)=CC(C)(O)C#N", "type": "addition of hydrogen cyanide to the carbonyl group", "heat_of_reaction_ev": 0.104, "gibbs_energy_of_reaction_ev": 0.593, "log10_k": -10.0}
{"reaction": "C=C(C)C(O)=CC(C)=O + CN (methylamine) → C=C(C)C(O)=CC(C)=NC + O (water)", "type": "imine formation with methylamine", "heat_of_reaction_ev": -0.045, "gibbs_energy_of_reaction_ev": 0.017, "log10_k": -0.3}
{"reaction": "C=C(C)CC(=O)C=C(O)C#CC + Br (hydrogen bromide) → CC#CC(O)=CC(=O)CC(C)(C)Br", "type": "addition of hydrogen bromide to the C=C bond", "heat_of_reaction_ev": -0.780, "gibbs_energy_of_reaction_ev": -0.260, "log10_k": 4.4}
{"reaction": "C=C(C)CC(=O)C=C(O)C#CC + [H][H] (hydrogen) → C=C(C)CC(=O)CC(O)C#CC", "type": "hydrogenation of the C=C bond", "heat_of_reaction_ev": -0.543, "gibbs_energy_of_reaction_ev": -0.183, "log10_k": 3.1}